# Enthalpies of isomers, computed (isolated molecules, 298.15 K, ±0.3 kcal/mol)

## C7H13BN2O4

isomer: relative enthalpy (kcal/mol)
- CC(=O)N1CC[C@](/C=N/O)(B(O)O)C1: 0.0
- CC(=O)N1CC[C@](/C=N\O)(B(O)O)C1: 2.2

## C18H23F3O2Si

- C[Si](C)(C)[C@H]1C[C@H](C(=O)[C@@H]2CCO[C@H]2C(F)(F)F)c2ccccc21: 0.0
- C[Si](C)(C)[C@H]1C[C@H](C(=O)[C@H]2CCO[C@@H]2C(F)(F)F)c2ccccc21: 0.5
- C[Si](C)(C)[C@H]1C[C@H](C(=O)[C@H]2CCO[C@H]2C(F)(F)F)c2ccccc21: 3.8
- C[Si](C)(C)[C@H]1C[C@@H](C(=O)[C@H]2CCO[C@H]2C(F)(F)F)c2ccccc21: 4.1